## Reaction energies, computed (isolated molecules, 298.15 K, ±3 to 5 kJ/mol)

reaction: type | ΔH (kJ/mol)
- C=Cc1cccc(CSC)c1 + water, O → CSCc1cccc(C(C)O)c1: addition of water to the C=C bond | -41.3
- C=Cc1cccc(CSC)c1 + 1,3-butadiene, C=CC=C → CSCc1cccc(C2CC=CCC2)c1: Diels-Alder reaction with 1,3-butadiene | -157.2
- CC(CC(F)(F)F)C(F)(F)F + chlorine, ClCl → CC(Cl)(CC(F)(F)F)C(F)(F)F + hydrogen chloride, Cl: chlorination of a saturated carbon | -100.6
- CC(CC(F)(F)F)C(F)(F)F + methane, C → CCC(C)C(F)(F)F + fluoroform, FC(F)F: exchange of groups with methane | 33.3
- O=C(O)C1CC([N+](=O)[O-])CCC1=O + 3 hydrogen, [H][H] → NC1CCC(=O)C(C(=O)O)C1 + 2 water, O: reduction of the nitro group with hydrogen | -442.3
- O=C(O)C1CC([N+](=O)[O-])CCC1=O + chlorine, ClCl → O=C(O)C1CC(Cl)([N+](=O)[O-])CCC1=O + hydrogen chloride, Cl: chlorination of a saturated carbon | -108.8
- CCc1cnc(Cl)cn1 + chlorine, ClCl → CCc1ncc(Cl)nc1Cl + hydrogen chloride, Cl: chlorination of the aromatic ring | -123.5
- CCc1cnc(Cl)cn1 + nitric acid, O[N+](=O)[O-] → CCc1cnc(Cl)c([N+](=O)[O-])n1 + water, O: nitration of the aromatic ring with nitric acid | -92.4
- CC(C(=O)c1c[nH]c(C(F)(F)F)n1)C1CCCC1SC(F)(F)F + nitric acid, O[N+](=O)[O-] → CC(C(=O)c1nc(C(F)(F)F)[nH]c1[N+](=O)[O-])C1CCCC1SC(F)(F)F + water, O: nitration of the aromatic ring with nitric acid | -76.4
- CC(C(=O)c1c[nH]c(C(F)(F)F)n1)C1CCCC1SC(F)(F)F + hydrogen, [H][H] → CC(C(O)c1c[nH]c(C(F)(F)F)n1)C1CCCC1SC(F)(F)F: hydrogenation of the C=O bond | -44.1
- C=CC(=O)OCS(C)=O + hydrogen chloride, Cl → CS(=O)COC(=O)CCCl: addition of hydrogen chloride to the C=C bond | -58.7
- C=CC(=O)OCS(C)=O + bromine, BrBr → CS(=O)COC(=O)C(Br)CBr: addition of bromine to the C=C bond | -103.6